**Calculated reaction enthalpies from bond strengths (gas phase, 298.15 K, bond dissociation enthalpies in kJ/mol, from a machine-learned potential, ±2 kJ/mol)**

CN(C)c1cccc(C=CCBr)c1 + chlorine (ClCl) → CN(C)c1cccc(C=CCBr)c1Cl + hydrogen chloride (Cl); broken C-H in CN(C)c1cccc(C=CCBr)c1 464, Cl-Cl in chlorine (ClCl) 242; formed C-Cl in CN(C)c1cccc(C=CCBr)c1Cl 385, H-Cl in hydrogen chloride (Cl) 431; ΔH 706 - 816 = -110 kJ/mol

[N-]=[N+]=CCc1ccc(F)cc1 + bromine (BrBr) → [N-]=[N+]=CBr + Fc1ccc(CBr)cc1; broken C-C in [N-]=[N+]=CCc1ccc(F)cc1 307, Br-Br in bromine (BrBr) 192; formed C-Br in [N-]=[N+]=CBr 251, C-Br in Fc1ccc(CBr)cc1 245; ΔH 499 - 496 = 3 kJ/mol

COC(=O)c1nnc[nH]1 + hydrogen ([H][H]) → O=Cc1nnc[nH]1 + methanol (CO); broken C-O in COC(=O)c1nnc[nH]1 428, H-H in hydrogen ([H][H]) 435; formed C-H in O=Cc1nnc[nH]1 396, O-H in methanol (CO) 438; ΔH 863 - 834 = 29 kJ/mol